# Vibrations of CC(=O)[C@H]1CS[C@H](B(O)O)c2[nH]cnc21, C8H11BN2O3S, computed (gas phase, harmonic)

Harmonic vibrations (cm^-1): 29, 39, 62, 92, 102, 122, 174, 198, 246, 288, 316, 338, 357, 368, 405, 439, 470, 502, 539, 554, 602, 644, 657, 670, 703, 709, 768, 773, 793, 827, 837, 881, 940, 966, 977, 1032, 1036, 1051, 1063, 1115, 1146, 1169, 1184, 1208, 1218, 1227, 1276, 1283, 1320, 1358, 1377, 1391, 1398, 1446, 1453, 1468, 1478, 1484, 1524, 1642, 1770, 3014, 3015, 3045, 3065, 3117, 3138, 3167, 3263, 3655, 3728, 3850
Zero-point energy: 524 kJ/mol
Entropy at 298.15 K (vibrations below 60 cm^-1 counted as 60): 498.4 J/(mol K)
Rotational constants (GHz): 0.827, 0.476, 0.333